# Conformers, computed (gas phase, atoms numbered as in the SMILES, hydrogens last, ±0.4 kJ/mol)

## COc1ccc(C/C(O)=C\N)cc1

conformer: shape | relative energy (kJ/mol)
1: C1-O2-C3-C4 0°; C5-C6-C7-C8 118°; C6-C7-C8-O9 -58°; C7-C8-O9-H21 41°; C8-C10-N11-H23 147° | 0.0
2: C1-O2-C3-C4 -180°; C5-C6-C7-C8 -60°; C6-C7-C8-O9 -54°; C7-C8-O9-H21 39°; C8-C10-N11-H23 -16° | 0.2
3: C1-O2-C3-C4 -180°; C5-C6-C7-C8 -118°; C6-C7-C8-O9 59°; C7-C8-O9-H21 -41°; C8-C10-N11-H23 -23° | 0.5
4: C1-O2-C3-C4 -180°; C5-C6-C7-C8 57°; C6-C7-C8-O9 -101°; C7-C8-O9-H21 177°; C8-C10-N11-H23 -169° | 2.2
5: C1-O2-C3-C4 2°; C5-C6-C7-C8 134°; C6-C7-C8-O9 126°; C7-C8-O9-H21 174°; C8-C10-N11-H23 24° | 2.5

## O=C(O)c1ccc(-c2ccncc2)o1

1: O1-C2-O3-H15 0°; O1-C2-C4-C5 -179°; C6-C7-C8-C9 0° | 0.0
2: O1-C2-O3-H15 0°; O1-C2-C4-C5 0°; C6-C7-C8-C9 0° | 0.2
3: O1-C2-O3-H15 -180°; O1-C2-C4-C5 0°; C6-C7-C8-C9 1° | 11.0
4: O1-C2-O3-H15 -180°; O1-C2-C4-C5 180°; C6-C7-C8-C9 0° | 24.1

## CC(=O)Cc1ccnc(OC(C)=O)n1

1: C1-C2-C4-C5 76°; C2-C4-C5-C6 87°; N8-C9-O10-C11 -117°; C9-O10-C11-C12 -173° | 0.0
2: C1-C2-C4-C5 -83°; C2-C4-C5-C6 -90°; N8-C9-O10-C11 -91°; C9-O10-C11-C12 180° | 3.1
3: C1-C2-C4-C5 -85°; C2-C4-C5-C6 -94°; N8-C9-O10-C11 -97°; C9-O10-C11-C12 -179° | 3.1